# Bonds broken and formed, computed (gas phase, 298.15 K, bond dissociation enthalpies in kJ/mol, machine-learned potential, ±2 kJ/mol)

CSc1ccnc(C2CC2)c1 + C (methane) → Cc1ccnc(C2CC2)c1 + CS (methanethiol)
Broken: C-S in CSc1ccnc(C2CC2)c1 363.1, C-H in C (methane) 438.0
Formed: C-C in Cc1ccnc(C2CC2)c1 424.4, S-H in CS (methanethiol) 360.3
ΔH = 801.1 - 784.7 = 16.4 kJ/mol

CSc1ccnc(Cl)c1 + Cl (hydrogen chloride) → CSc1ccnc(Cl)c1Cl + [H][H] (hydrogen)
Broken: C-H in CSc1ccnc(Cl)c1 476.8, Cl-H in Cl (hydrogen chloride) 431.1
Formed: C-Cl in CSc1ccnc(Cl)c1Cl 384.5, H-H in [H][H] (hydrogen) 435.4
ΔH = 907.9 - 819.9 = 88.0 kJ/mol